Calculated conformers (isolated molecules, atoms numbered as in the SMILES, hydrogens last, machine-learned potential, ±0.4 kJ/mol)

CC(C)(C)CC(=O)O/N=C\c1ccc(C#N)cc1:

conformer: shape | relative energy (kJ/mol)
1: C1-C2-C5-C6 -64°; C2-C5-C6-O7 81°; C5-C6-O8-N9 179°; C6-O8-N9-C10 -173°; N9-C10-C11-C12 -6° | 0.00
2: C1-C2-C5-C6 -177°; C2-C5-C6-O7 -79°; C5-C6-O8-N9 -178°; C6-O8-N9-C10 180°; N9-C10-C11-C12 -15° | 0.00
3: C1-C2-C5-C6 65°; C2-C5-C6-O7 -79°; C5-C6-O8-N9 -177°; C6-O8-N9-C10 -179°; N9-C10-C11-C12 170° | 0.03
4: C1-C2-C5-C6 63°; C2-C5-C6-O7 -82°; C5-C6-O8-N9 -179°; C6-O8-N9-C10 171°; N9-C10-C11-C12 10° | 0.05

CC#CC1=C[C@H]1CCl:

1: C5-C6-C7-Cl8 -82° | 0.00
2: C5-C6-C7-Cl8 148° | 1.20
3: C5-C6-C7-Cl8 28° | 4.15

Nc1ccc([C@H]2CCCO2)cc1:

1: H13-N1-C2-C3 -27°; C4-C5-C6-C7 -105° | 0.00
2: H13-N1-C2-C3 -155°; C4-C5-C6-C7 -102° | 1.03

C#C[C@H]1CCC[C@@H](C(F)(F)F)N1:

1: C6-C7-C8-F9 -64°; C2 on C3 equatorial; C8 on C7 equatorial | 0.00
2: C6-C7-C8-F9 -52°; C2 on C3 equatorial; C8 on C7 equatorial | 4.95
3: C6-C7-C8-F9 49°; C2 on C3 axial; C8 on C7 axial | 12.86
4: C6-C7-C8-F9 54° | 22.32
5: C6-C7-C8-F9 61° | 28.15

N#C[C@H](N)[C@H]1CC[C@H](B(O)OC(=O)O)C[C@H]1Br:

1: C2-C3-N4-H19 -69°; C2-C3-C5-C6 -179°; C7-C8-B9-O10 -124°; C8-B9-O10-H27 -180°; C8-B9-O11-C12 180°; C3 on C5 equatorial; B9 on C8 equatorial; Br17 on C16 axial; hydrogen bond O10-H···O13 1.87 Å | 0.00
2: C2-C3-N4-H19 45°; C2-C3-C5-C6 179°; C7-C8-B9-O10 -116°; C8-B9-O10-H27 179°; C8-B9-O11-C12 -179°; C3 on C5 equatorial; B9 on C8 equatorial; Br17 on C16 axial; hydrogen bond O10-H···O13 1.86 Å | 4.54
3: C2-C3-N4-H19 64°; C2-C3-C5-C6 -175°; C7-C8-B9-O10 -12°; C8-B9-O10-H27 -179°; C8-B9-O11-C12 -12°; C3 on C5 equatorial; B9 on C8 equatorial; Br17 on C16 axial | 21.25
4: C2-C3-N4-H19 164°; C2-C3-C5-C6 179°; C7-C8-B9-O10 -98°; C8-B9-O10-H27 -2°; C8-B9-O11-C12 -3°; C3 on C5 equatorial; B9 on C8 equatorial; Br17 on C16 axial | 23.75
5: C2-C3-N4-H19 67°; C2-C3-C5-C6 -41°; C7-C8-B9-O10 -140°; C8-B9-O10-H27 1°; C8-B9-O11-C12 179°; C3 on C5 equatorial; B9 on C8 equatorial; Br17 on C16 axial; hydrogen bond O14-H···O10 1.77 Å | 33.23

N#C[C@H](N)[C@H]1CC[C@@H](B(O)OC(=O)O)C[C@@H]1Br:

1: C2-C3-N4-H19 40°; C2-C3-C5-C6 54°; C7-C8-B9-O10 137°; C8-B9-O10-H27 178°; C8-B9-O11-C12 -178°; C3 on C5 equatorial; B9 on C8 axial; Br17 on C16 equatorial; hydrogen bond O10-H···O13 1.87 Å | 0.00
2: C2-C3-N4-H19 168°; C2-C3-C5-C6 57°; C7-C8-B9-O10 131°; C8-B9-O10-H27 178°; C8-B9-O11-C12 -178°; C3 on C5 equatorial; B9 on C8 axial; Br17 on C16 equatorial; hydrogen bond O10-H···O13 1.86 Å | 3.71
3: C2-C3-N4-H19 173°; C2-C3-C5-C6 -74°; C7-C8-B9-O10 150°; C8-B9-O10-H27 178°; C8-B9-O11-C12 -178°; C3 on C5 equatorial; B9 on C8 axial; Br17 on C16 equatorial; hydrogen bond O10-H···O13 1.87 Å | 10.06
4: C2-C3-N4-H19 167°; C2-C3-C5-C6 57°; C7-C8-B9-O10 133°; C8-B9-O10-H27 179°; C8-B9-O11-C12 -180°; C3 on C5 equatorial; B9 on C8 axial; Br17 on C16 equatorial | 26.01
5: C2-C3-N4-H19 167°; C2-C3-C5-C6 56°; C7-C8-B9-O10 -42°; C8-B9-O10-H27 2°; C8-B9-O11-C12 178°; C3 on C5 equatorial; B9 on C8 axial; Br17 on C16 equatorial; hydrogen bond O14-H···O10 1.77 Å | 39.40